Bonds broken and formed, calculated (gas phase, 298.15 K, bond dissociation enthalpies in kJ/mol, from a machine-learned potential, ±2 kJ/mol):

CC(=O)CC1CN1 + F → CF + O=CCC1CN1
Broken: C-C in CC(=O)CC1CN1 354.2, F-H in F 570.3
Formed: C-F in CF 461.5, C-H in O=CCC1CN1 373.6
ΔH = 924.5 - 835.1 = 89.4 kJ/mol

CC(=O)C(F)CC(C)C + O → CO + CCCC(F)C(C)=O
Broken: C-C in CC(=O)C(F)CC(C)C 370.6, O-H in O 496.4
Formed: C-O in CO 384.1, C-H in CCCC(F)C(C)=O 415.2
ΔH = 867.0 - 799.3 = 67.7 kJ/mol